## Bond strengths, computed (gas phase, 298.15 K, some bonds left out, ±2 kJ/mol)

### COC(=O)CC(=S)C=O

bond: radicals formed | bond dissociation enthalpy (kJ/mol)
C-H: [CH2]OC(=O)CC(=S)C=O + hydrogen atom ([H]) | 418.6
C-O: methoxy radical (C[O]) + O=[C]CC(=S)C=O | 417.6
C-O: methyl radical ([CH3]) + [O]C(=O)CC(=S)C=O | 375.1
C-H: COC(=O)[CH]C(=S)C=O + hydrogen atom ([H]) | 357.9
C-C: COC(=O)C[C]=S + formyl radical ([CH]=O) | 328.8
C-C: [CH2]C(=O)OC + O=C[C]=S | 322.0
C-C: CO[C]=O + [CH2]C(=S)C=O | 307.6
C-H: COC(=O)CC(=S)[C]=O + hydrogen atom ([H]) | 297.9

### CC(CCl)CN(C)C

C-H: [CH2]C(CCl)CN(C)C + hydrogen atom ([H]) | 427.5
C-H: CC([CH]Cl)CN(C)C + hydrogen atom ([H]) | 410.1
C-H: C[C](CCl)CN(C)C + hydrogen atom ([H]) | 396.9
C-H: [CH2]N(C)CC(C)CCl + hydrogen atom ([H]) | 385.8
C-H: CC([CH]N(C)C)CCl + hydrogen atom ([H]) | 384.3
C-C: C[CH]CN(C)C + [CH2]Cl | 367.8
C-C: methyl radical ([CH3]) + CN(C)C[CH]CCl | 367.0
C-Cl: [CH2]C(C)CN(C)C + chlorine atom ([Cl]) | 359.1
C-N: [CH2]C(C)CCl + C[N]C | 335.2
C-C: C[CH]CCl + [CH2]N(C)C | 331.6
C-N: C[N]CC(C)CCl + methyl radical ([CH3]) | 324.2

### CC#Cc1ncccn1

C-C: [C]#CC + [c]1ncccn1 | 558.5
C-C: methyl radical ([CH3]) + [C]#Cc1ncccn1 | 532.8
C-H: CC#Cc1nc[c]cn1 + hydrogen atom ([H]) | 479.6
C-H: CC#Cc1n[c]ccn1 + hydrogen atom ([H]) | 445.1
C-H: [CH2]C#Cc1ncccn1 + hydrogen atom ([H]) | 373.8

### C=Cc1ccc2c(O)c[nH]c2c1

C-C: vinyl radical ([CH]=C) + Oc1c[nH]c2c[c]ccc12 | 487.3
C-H: C=Cc1[c]c2[nH]cc(O)c2cc1 + hydrogen atom ([H]) | 476.7
C-O: C=Cc1ccc2[c]c[nH]c2c1 + hydroxyl radical ([OH]) | 472.1
C-H: C=Cc1[c]cc2c(O)c[nH]c2c1 + hydrogen atom ([H]) | 471.7
C-H: C=Cc1c[c]c2c(O)c[nH]c2c1 + hydrogen atom ([H]) | 470.7
C-H: [CH]=Cc1ccc2c(O)c[nH]c2c1 + hydrogen atom ([H]) | 468.1
C-H: C=Cc1ccc2c(O)[c][nH]c2c1 + hydrogen atom ([H]) | 468.0
C-H: C=[C]c1ccc2c(O)c[nH]c2c1 + hydrogen atom ([H]) | 429.6
N-H: C=Cc1ccc2c(c1)[N]C=C2O + hydrogen atom ([H]) | 348.6
O-H: C=Cc1ccc2c([O])c[nH]c2c1 + hydrogen atom ([H]) | 314.4

### C#Cc1cccc(C(C)=O)n1

C-C: [C]#C + CC(=O)c1ccc[c]n1 | 558.3
C-H: C#Cc1cc[c]c(C(C)=O)n1 + hydrogen atom ([H]) | 483.0
C-H: C#Cc1[c]ccc(C(C)=O)n1 + hydrogen atom ([H]) | 478.0
C-H: C#Cc1c[c]cc(C(C)=O)n1 + hydrogen atom ([H]) | 470.3
C-H: C#Cc1cccc(C([CH2])=O)n1 + hydrogen atom ([H]) | 399.8
C-C: C#Cc1ccc[c]n1 + acetyl radical (C[C]=O) | 393.3
C-C: C#Cc1cccc([C]=O)n1 + methyl radical ([CH3]) | 372.9

### CC(=O)OC1CCCC1c1ccccc1

C-H: CC(=O)OC1CCCC1c1cc[c]cc1 + hydrogen atom ([H]) | 472.0
C-H: CC(=O)OC1CCCC1c1c[c]ccc1 + hydrogen atom ([H]) | 470.3
C-H: CC(=O)OC1CCCC1c1[c]cccc1 + hydrogen atom ([H]) | 467.4
C-C: CC(=O)OC1[CH]CCC1 + phenyl radical ([c]1ccccc1) | 419.7
C-O: acetyl radical (C[C]=O) + [O]C1CCCC1c1ccccc1 | 415.1
C-H: [CH2]C(=O)OC1CCCC1c1ccccc1 + hydrogen atom ([H]) | 413.1
C-H: CC(=O)OC1[CH]CCC1c1ccccc1 + hydrogen atom ([H]) | 407.1
C-H: CC(=O)OC1C[CH]CC1c1ccccc1 + hydrogen atom ([H]) | 403.8
C-H: CC(=O)OC1CC[CH]C1c1ccccc1 + hydrogen atom ([H]) | 403.5
C-H: CC(=O)O[C]1CCCC1c1ccccc1 + hydrogen atom ([H]) | 403.2
C-C: methyl radical ([CH3]) + O=[C]OC1CCCC1c1ccccc1 | 392.2
C-O: CC([O])=O + [CH]1CCCC1c1ccccc1 | 366.5
C-H: CC(=O)OC1CCC[C]1c1ccccc1 + hydrogen atom ([H]) | 352.2

### CS(=O)(=O)C(F)Cc1ccc(C(F)(F)F)cc1

C-F: CS(=O)(=O)C(F)Cc1ccc([C](F)F)cc1 + fluorine atom ([F]) | 498.5
C-H: CS(=O)(=O)C(F)Cc1c[c]c(C(F)(F)F)cc1 + hydrogen atom ([H]) | 477.9
C-H: CS(=O)(=O)C(F)Cc1[c]cc(C(F)(F)F)cc1 + hydrogen atom ([H]) | 476.6
C-C: CS(=O)(=O)C(F)Cc1cc[c]cc1 + F[C](F)F | 462.6
C-F: CS(=O)(=O)[CH]Cc1ccc(C(F)(F)F)cc1 + fluorine atom ([F]) | 457.9
C-H: [CH2]S(=O)(=O)C(F)Cc1ccc(C(F)(F)F)cc1 + hydrogen atom ([H]) | 438.4
C-C: [CH2]C(F)S(C)(=O)=O + FC(F)(F)c1cc[c]cc1 | 434.1
C-H: CS(=O)(=O)[C](F)Cc1ccc(C(F)(F)F)cc1 + hydrogen atom ([H]) | 412.2
C-H: CS(=O)(=O)C(F)[CH]c1ccc(C(F)(F)F)cc1 + hydrogen atom ([H]) | 375.2
C-C: CS(=O)(=O)[CH]F + [CH2]c1ccc(C(F)(F)F)cc1 | 342.3
C-S: methyl radical ([CH3]) + O=[S](=O)C(F)Cc1ccc(C(F)(F)F)cc1 | 304.6
C-S: C[S](=O)=O + F[CH]Cc1ccc(C(F)(F)F)cc1 | 287.8

### CC(C)(C)c1cc(S)nnc1C(C)(C#N)CO

O-H: CC(C)(C)c1cc(S)nnc1C(C)(C#N)C[O] + hydrogen atom ([H]) | 455.6
C-H: CC(C)(C)c1[c]c(S)nnc1C(C)(C#N)CO + hydrogen atom ([H]) | 454.6
C-C: C[C](CO)c1nnc(S)cc1C(C)(C)C + [C]#N | 452.2
C-H: [CH2]C(C#N)(CO)c1nnc(S)cc1C(C)(C)C + hydrogen atom ([H]) | 427.6
C-H: [CH2]C(C)(C)c1cc(S)nnc1C(C)(C#N)CO + hydrogen atom ([H]) | 420.4
C-O: [CH2]C(C)(C#N)c1nnc(S)cc1C(C)(C)C + hydroxyl radical ([OH]) | 409.2
C-H: CC(C)(C)c1cc(S)nnc1C(C)(C#N)[CH]O + hydrogen atom ([H]) | 400.7
C-C: tert-butyl radical (C[C](C)C) + CC(C#N)(CO)c1[c]cc(S)nn1 | 370.0
C-S: CC(C)(C)c1c[c]nnc1C(C)(C#N)CO + sulfanyl radical ([SH]) | 365.8
S-H: CC(C)(C)c1cc([S])nnc1C(C)(C#N)CO + hydrogen atom ([H]) | 365.2
C-C: CC(C)(C)c1[c]nnc(S)c1 + C[C](C#N)CO | 332.5
C-C: methyl radical ([CH3]) + C[C](C)c1cc(S)nnc1C(C)(C#N)CO | 318.3
C-C: CC(C)(C)c1cc(S)nnc1[C](C#N)CO + methyl radical ([CH3]) | 299.9
C-C: C[C](C#N)c1nnc(S)cc1C(C)(C)C + [CH2]O | 289.2